# Computed enthalpies of isomers (gas phase, 298.15 K, from a machine-learned potential, ±1 kJ/mol)

## C11H12FN5O4S2

| isomer | relative enthalpy (kJ/mol) |
| --- | --- |
| CS(=O)(=O)c1nsnc1NCc1c(F)cc(/C=N/O)cc1NO | 0 |
| CS(=O)(=O)c1nsnc1NCc1c(F)cc(/C=N\O)cc1NO | 12 |

## C12H19N

| isomer | relative enthalpy (kJ/mol) |
| --- | --- |
| C=C[C@H](C#N)C[C@@H](C=C)C(C)(C)C | 0 |
| C=C[C@H](C#N)C[C@H](C=C)C(C)(C)C | 9 |

## C7H12ClN

| isomer | relative enthalpy (kJ/mol) |
| --- | --- |
| Cl[C@]12CCC[C@H]1CCN2 | 0 |
| Cl[C@]12CCC[C@@H]1CCN2 | 39 |

## C10H17NO

| isomer | relative enthalpy (kJ/mol) |
| --- | --- |
| C=C(CO/C=C/CN)C1CCC1 | 0 |
| C=C(CO/C=C\CN)C1CCC1 | 3 |

## C7H10O5S

| isomer | relative enthalpy (kJ/mol) |
| --- | --- |
| CC(=O)C(=O)/C=C/[C@H](O)S(C)(=O)=O | 0 |
| CC(=O)C(=O)/C=C\[C@H](O)S(C)(=O)=O | 4 |

## C11H18O2

| isomer | relative enthalpy (kJ/mol) |
| --- | --- |
| CC(C)(C)[C@H]1C[C@@H](C2CC2)OC1=O | 0 |
| CC(C)(C)[C@H]1C[C@H](C2CC2)OC1=O | 2 |